Proton affinities of C=Cc1cc(CO)[nH]n1, computed (isolated molecules, 298.15 K, from a machine-learned potential, ±2 kJ/mol)

ion formed,atom,proton affinity (kJ/mol)
C=Cc1cc(CO)[nH][nH+]1,N,933
C=Cc1cc(C[OH2+])[nH]n1,O,770